Bonds broken and formed (calculated, gas phase, 298.15 K, bond dissociation enthalpies in kJ/mol, machine-learned potential, ±2 kJ/mol)

NC(=O)c1cc([N+](=O)[O-])no1 + N -> NC(N)=O + O=[N+]([O-])c1ccon1
Broken: C-C in NC(=O)c1cc([N+](=O)[O-])no1 448.5, N-H in N 448.6
Formed: C-N in NC(N)=O 405.5, C-H in O=[N+]([O-])c1ccon1 501.8
ΔH = 897.1 - 907.3 = -10.2 kJ/mol

O=C1CCC(Cl)CC1c1ccccc1 + Cl -> O=C1CCC(Cl)CC1(Cl)c1ccccc1 + [H][H]
Broken: C-H in O=C1CCC(Cl)CC1c1ccccc1 352.0, Cl-H in Cl 431.1
Formed: C-Cl in O=C1CCC(Cl)CC1(Cl)c1ccccc1 275.8, H-H in [H][H] 435.4
ΔH = 783.1 - 711.2 = 71.9 kJ/mol

CC(=O)CCC(=O)OC(C)CCC(C)=O + CCl -> CC(=O)CCC(=O)OC(C)C + CC(=O)CCCl
Broken: C-C in CC(=O)CCC(=O)OC(C)CCC(C)=O 379.7, C-Cl in CCl 349.7
Formed: C-C in CC(=O)CCC(=O)OC(C)C 376.2, C-Cl in CC(=O)CCCl 353.3
ΔH = 729.4 - 729.5 = -0.1 kJ/mol

C=CCC(N)CCN + F -> NF + C=CCC(N)CC
Broken: N-C in C=CCC(N)CCN 355.6, F-H in F 570.3
Formed: N-F in NF 291.8, C-H in C=CCC(N)CC 423.0
ΔH = 925.9 - 714.8 = 211.1 kJ/mol